Conformers (computed, isolated molecules, atoms numbered as in the SMILES, hydrogens last, from a machine-learned potential, ±0.1 kcal/mol)

C#C[C@@H]1C[C@@H](C#Cc2cnno2)[C@H](Cl)[C@H]1C#CCl

conformer: shape; relative energy (kcal/mol)
1: differs in other angles; 0.00
2: differs in other angles; 0.16

C#C[C@@H]1C[C@@](C#N)([C@H](N)OC(F)(F)F)C[C@@H](C)N1

conformer: shape | relative energy (kcal/mol)
1: C4-C5-C8-N9 63°; C5-C8-N9-H24 -69°; C5-C8-O10-C11 -143°; C8-O10-C11-F12 -56°; C2 on C3 axial; C6 on C5 axial; C8 on C5 equatorial; C17 on C16 equatorial | 0.00
2: C4-C5-C8-N9 -179°; C5-C8-N9-H24 173°; C5-C8-O10-C11 -140°; C8-O10-C11-F12 67°; C2 on C3 axial; C6 on C5 axial; C8 on C5 equatorial; C17 on C16 equatorial | 1.34
3: C4-C5-C8-N9 61°; C5-C8-N9-H24 -71°; C5-C8-O10-C11 -144°; C8-O10-C11-F12 64°; C2 on C3 axial; C6 on C5 axial; C8 on C5 equatorial; C17 on C16 equatorial | 2.59
4: C4-C5-C8-N9 -59°; C5-C8-N9-H24 -62°; C5-C8-O10-C11 -141°; C8-O10-C11-F12 65° | 3.74
5: C4-C5-C8-N9 -67°; C5-C8-N9-H24 171°; C5-C8-O10-C11 -169°; C8-O10-C11-F12 46°; C2 on C3 equatorial; C6 on C5 equatorial; C8 on C5 axial; C17 on C16 axial | 3.91

C#C[C@@H]1C[C@](C#N)([C@@H](N)OC(F)(F)F)C[C@@H](C)N1

1: C4-C5-C8-N9 61°; C5-C8-N9-H24 -174°; C5-C8-O10-C11 142°; C8-O10-C11-F12 54°; C2 on C3 equatorial; C6 on C5 axial; C8 on C5 equatorial; C17 on C16 axial | 0.00
2: C4-C5-C8-N9 62°; C5-C8-N9-H24 62°; C5-C8-O10-C11 141°; C8-O10-C11-F12 -65°; C2 on C3 equatorial; C6 on C5 axial; C8 on C5 equatorial; C17 on C16 axial | 0.97
3: C4-C5-C8-N9 -62°; C5-C8-N9-H24 67°; C5-C8-O10-C11 143°; C8-O10-C11-F12 -64°; C2 on C3 equatorial; C6 on C5 axial; C8 on C5 equatorial; C17 on C16 axial | 2.20
4: C4-C5-C8-N9 179°; C5-C8-N9-H24 67°; C5-C8-O10-C11 140°; C8-O10-C11-F12 54°; C2 on C3 equatorial; C6 on C5 axial; C8 on C5 equatorial; C17 on C16 axial | 2.21
5: C4-C5-C8-N9 62°; C5-C8-N9-H24 -83°; C5-C8-O10-C11 138°; C8-O10-C11-F12 176°; C2 on C3 equatorial; C6 on C5 axial; C8 on C5 equatorial; C17 on C16 axial | 4.11

C#C[C@@H]1C[C@@H](C#N)[C@@H](/N=N/Cc2cncnn2)[C@H](N)N1

1: C5-C8-N9-N10 -73°; N9-N10-C11-C12 -116°; N10-C11-C12-C13 61°; C8-C18-N19-H32 180°; C2 on C3 equatorial; C6 on C5 axial; N9 on C8 equatorial; N19 on C18 equatorial | 0.00
2: C5-C8-N9-N10 121°; N9-N10-C11-C12 -114°; N10-C11-C12-C13 65°; C8-C18-N19-H32 -171°; C2 on C3 equatorial; C6 on C5 axial; N9 on C8 equatorial; N19 on C18 equatorial | 1.31
3: C5-C8-N9-N10 -102°; N9-N10-C11-C12 -116°; N10-C11-C12-C13 -140°; C8-C18-N19-H32 -180°; C2 on C3 equatorial; C6 on C5 axial; N9 on C8 equatorial; N19 on C18 equatorial | 1.50
4: C5-C8-N9-N10 -103°; N9-N10-C11-C12 -104°; N10-C11-C12-C13 -75°; C8-C18-N19-H32 73°; C2 on C3 axial; C6 on C5 equatorial; N9 on C8 axial; N19 on C18 axial | 2.63

C#C[C@@H]1C[C@@H](C#N)[C@H](/N=N/Cc2cncnn2)[C@H](N)N1

1: C5-C8-N9-N10 132°; N9-N10-C11-C12 -114°; N10-C11-C12-C13 -126°; C8-C18-N19-H32 168°; C2 on C3 equatorial; C6 on C5 axial; N9 on C8 axial; N19 on C18 equatorial | 0.00
2: C5-C8-N9-N10 -152°; N9-N10-C11-C12 -123°; N10-C11-C12-C13 28°; C8-C18-N19-H32 168°; C2 on C3 equatorial; C6 on C5 axial; N9 on C8 axial; N19 on C18 equatorial; hydrogen bond N19-H···N10 2.23 Å | 0.12
3: C5-C8-N9-N10 116°; N9-N10-C11-C12 -123°; N10-C11-C12-C13 25°; C8-C18-N19-H32 159°; C2 on C3 equatorial; C6 on C5 axial; N9 on C8 axial; N19 on C18 equatorial | 0.39
4: C5-C8-N9-N10 143°; N9-N10-C11-C12 103°; N10-C11-C12-C13 -71°; C8-C18-N19-H32 65°; C2 on C3 equatorial; C6 on C5 axial; N9 on C8 axial; N19 on C18 equatorial | 1.04
5: C5-C8-N9-N10 153°; N9-N10-C11-C12 -108°; N10-C11-C12-C13 49°; C8-C18-N19-H32 -177°; C2 on C3 axial; C6 on C5 equatorial; N9 on C8 equatorial; N19 on C18 axial | 1.38

C#C[C@@H]1C[C@@](C(=C)/C=C/NN)(C(=O)O)[C@@]1(C=C)NO

1: C4-C5-C6-C7 26°; C5-C6-C8-C9 157°; C8-C9-N10-N11 15°; C9-N10-N11-H29 -80°; C4-C5-C12-O13 69°; hydrogen bond N18-H···O13 2.05 Å | 0.00
2: C4-C5-C6-C7 -136°; C5-C6-C8-C9 9°; C8-C9-N10-N11 -142°; C9-N10-N11-H29 32°; C4-C5-C12-O13 -10° | 2.50
3: C4-C5-C6-C7 -137°; C5-C6-C8-C9 12°; C8-C9-N10-N11 -139°; C9-N10-N11-H29 -87°; C4-C5-C12-O13 41°; hydrogen bond N18-H···O13 2.23 Å | 2.92
4: C4-C5-C6-C7 -135°; C5-C6-C8-C9 -148°; C8-C9-N10-N11 -146°; C9-N10-N11-H29 90°; C4-C5-C12-O13 -13°; hydrogen bond O14-H···O19 1.98 Å | 2.97
5: C4-C5-C6-C7 -132°; C5-C6-C8-C9 11°; C8-C9-N10-N11 -17°; C9-N10-N11-H29 80°; C4-C5-C12-O13 -172° | 3.29